Relaxed molecules, computed positions (Å). Atoms in the order of the SMILES, hydrogens last

OCC[C@H]1CCC=C[C@H]1CCl

Double bond: C7=C8

26
OCC[C@H]1CCC=C[C@H]1CCl
O -2.238 -1.026 2.497
C -2.054 -0.635 1.142
C -0.570 -0.688 0.854
C -0.238 -0.445 -0.620
C -0.809 0.874 -1.148
C -0.272 2.069 -0.369
C 1.213 1.975 -0.185
C 1.905 0.860 -0.426
C 1.275 -0.433 -0.885
C 2.034 -1.585 -0.249
Cl 1.433 -3.173 -0.813
H -3.174 -0.995 2.697
H -2.448 0.373 0.984
H -2.586 -1.315 0.467
H -0.225 -1.680 1.147
H -0.058 0.034 1.494
H -0.669 -1.265 -1.198
H -1.898 0.863 -1.128
H -0.517 0.976 -2.197
H -0.518 2.997 -0.888
H -0.754 2.140 0.612
H 1.737 2.859 0.158
H 2.981 0.866 -0.293
H 1.420 -0.522 -1.968
H 1.945 -1.582 0.834
H 3.087 -1.545 -0.516

CONC(=S)N[SiH3]

Double bond: C4=S5

15
CONC(=S)N[SiH3]
C 2.527 0.763 0.253
O 1.189 1.257 0.315
N 0.549 0.972 -0.902
C -0.629 0.268 -0.804
S -1.694 0.248 -2.072
N -0.820 -0.430 0.330
Si -2.244 -1.430 0.549
H 2.529 -0.311 0.071
H 3.086 1.269 -0.532
H 2.963 0.986 1.222
H 0.475 1.797 -1.482
H -0.143 -0.260 1.061
H -3.475 -0.633 0.510
H -2.037 -1.970 1.907
H -2.277 -2.527 -0.426

C[C@H]1CCC=C[C@H]1Cl

Double bond: C5=C6

19
C[C@H]1CCC=C[C@H]1Cl
C -1.999 0.255 1.029
C -0.720 -0.219 0.360
C -0.494 0.430 -0.999
C 0.664 -0.238 -1.731
C 1.839 -0.464 -0.828
C 1.782 -0.360 0.502
C 0.519 -0.040 1.230
Cl 0.650 1.657 1.868
H -2.012 1.340 1.114
H -2.864 -0.053 0.443
H -2.100 -0.161 2.032
H -0.789 -1.303 0.208
H -0.275 1.489 -0.845
H -1.406 0.371 -1.595
H 0.342 -1.199 -2.145
H 0.977 0.367 -2.584
H 2.782 -0.725 -1.291
H 2.672 -0.501 1.101
H 0.432 -0.642 2.133

O=C(OCC1CC1)OC[C@H]1CO1

Double bond: O1=C2

24
O=C(OCC1CC1)OC[C@H]1CO1
O 0.103 0.132 -0.768
C -0.576 0.200 0.224
O -0.146 0.351 1.471
C 1.288 0.345 1.644
C 1.791 -1.026 1.952
C 3.215 -1.348 1.592
C 2.086 -1.974 0.823
O -1.910 0.142 0.262
C -2.550 0.035 -1.017
C -2.759 1.394 -1.616
C -1.851 1.906 -2.638
O -3.134 1.372 -2.990
H 1.756 0.739 0.744
H 1.460 1.026 2.474
H 1.411 -1.458 2.866
H 3.788 -0.578 1.097
H 3.777 -1.965 2.273
H 1.887 -3.021 0.988
H 1.902 -1.618 -0.178
H -1.960 -0.585 -1.687
H -3.505 -0.442 -0.812
H -3.312 2.098 -1.005
H -1.004 1.300 -2.929
H -1.757 2.976 -2.774

N#CCC[C@H](O)[C@H](O)C(F)(F)F

Triple bond: N1#C2

20
N#CCC[C@H](O)[C@H](O)C(F)(F)F
N 1.628 -2.543 -0.502
C 1.859 -1.560 0.060
C 2.084 -0.268 0.708
C 1.363 0.875 -0.019
C -0.140 0.910 0.206
O -0.326 0.991 1.610
C -0.868 -0.312 -0.380
O -0.451 -0.578 -1.695
C -2.371 -0.083 -0.452
F -3.012 -1.172 -0.859
F -2.681 0.913 -1.281
F -2.871 0.245 0.758
H 3.157 -0.084 0.717
H 1.744 -0.329 1.741
H 1.760 1.810 0.370
H 1.569 0.838 -1.086
H -0.523 1.808 -0.288
H -1.262 1.098 1.797
H -0.719 -1.167 0.282
H 0.058 -1.394 -1.689

CS(=O)(=O)[C@H]1CC[C@@H](c2cccs2)C1=O

Double bonds: S2=O3, S2=O4, C14=O15
Aromatic bonds: C9:C10, C9:S13, C10:C11, C11:C12, C12:S13

27
CS(=O)(=O)[C@H]1CC[C@@H](c2cccs2)C1=O
C 1.554 -0.238 -3.028
S 1.205 -1.347 -1.703
O 1.882 -0.877 -0.524
O 1.423 -2.687 -2.157
C -0.556 -1.145 -1.427
C -1.027 -2.123 -0.345
C -0.871 -1.349 0.971
C -1.245 0.097 0.618
C -0.673 1.153 1.505
C 0.648 1.397 1.767
C 0.835 2.487 2.659
C -0.345 3.050 3.055
S -1.683 2.260 2.342
C -0.827 0.246 -0.846
O -0.740 1.275 -1.464
H 2.632 -0.282 -3.160
H 1.231 0.760 -2.751
H 1.046 -0.589 -3.921
H -1.033 -1.273 -2.398
H -2.074 -2.359 -0.530
H -0.467 -3.056 -0.362
H -1.498 -1.748 1.764
H 0.166 -1.380 1.301
H -2.338 0.186 0.601
H 1.449 0.819 1.328
H 1.800 2.839 2.989
H -0.497 3.882 3.721

CC(=O)Nc1ccc(N=[N+]=[N-])cc1

Double bonds: C2=O3, N9=N10, N10=N11
Aromatic bonds: C5:C6, C5:C13, C6:C7, C7:C8, C8:C12, C12:C13

21
CC(=O)Nc1ccc(N=[N+]=[N-])cc1
C 3.146 0.217 -2.449
C 2.307 -0.157 -1.250
O 2.759 -0.796 -0.321
N 1.019 0.309 -1.299
C -0.001 0.165 -0.343
C -1.254 0.698 -0.660
C -2.312 0.598 0.225
C -2.132 -0.040 1.448
N -3.269 -0.105 2.298
N -3.099 -0.670 3.383
N -3.062 -1.165 4.402
C -0.888 -0.570 1.772
C 0.178 -0.472 0.884
H 3.750 1.086 -2.194
H 3.817 -0.608 -2.667
H 2.553 0.450 -3.330
H 0.762 0.813 -2.129
H -1.400 1.197 -1.610
H -3.282 1.008 -0.020
H -0.733 -1.066 2.721
H 1.139 -0.887 1.135

N#C/C=C(/O)CC(=O)O

Double bonds: C3=C4, C7=O8
Triple bond: N1#C2

14
N#C/C=C(/O)CC(=O)O
N -2.010 -0.828 2.720
C -1.955 -0.796 1.562
C -1.875 -0.749 0.145
C -0.721 -0.462 -0.482
O -0.682 -0.472 -1.823
C 0.563 -0.206 0.258
C 1.424 0.852 -0.374
O 1.481 1.076 -1.562
O 2.169 1.501 0.520
H -2.762 -0.963 -0.432
H 0.117 0.005 -2.107
H 1.160 -1.123 0.249
H 0.370 0.039 1.299
H 2.722 2.126 0.031